**Geometry and vibrations of CCO[C@@]1(C(=O)Oc2ccncn2)C[C@@H](S)[C@@H]1S(N)(=O)=O, C11H15N3O5S2, calculated (gas phase, Å, at the energy minimum)**

Harmonic vibrations (cm^-1): 27, 39, 43, 52, 86, 92, 107, 124, 131, 142, 160, 174, 192, 228, 237, 255, 257, 278, 303, 325, 342, 366, 387, 394, 416, 430, 443, 509, 523, 548, 562, 587, 599, 620, 644, 686, 762, 777, 790, 802, 824, 835, 866, 876, 893, 900, 934, 968, 981, 996, 1013, 1021, 1028, 1069, 1093, 1100, 1108, 1117, 1119, 1136, 1165, 1181, 1196, 1202, 1211, 1230, 1234, 1274, 1282, 1293, 1318, 1327, 1341, 1345, 1397, 1403, 1422, 1423, 1470, 1500, 1503, 1507, 1526, 1602, 1616, 1628, 1823, 2698, 3026, 3047, 3086, 3104, 3111, 3117, 3125, 3139, 3164, 3190, 3200, 3265, 3428, 3637
Zero-point energy: 7.382 eV
Entropy at 298.15 K (vibrations below 60 cm^-1 counted as 60): 620.2 J/(mol K)
Rotational constants (GHz): 0.409, 0.212, 0.167

36
CCO[C@@]1(C(=O)Oc2ccncn2)C[C@@H](S)[C@@H]1S(N)(=O)=O C11H15N3O5S2
C -2.878 -0.088 0.210
N 2.620 1.472 4.058
H -2.816 -2.251 0.014
O 2.213 1.317 -2.924
S 0.393 -1.643 -4.262
H 1.305 -1.724 -2.033
O 2.329 0.307 -0.653
C 0.901 0.758 2.085
H 1.201 2.519 -0.026
C -0.076 -0.652 0.426
H 2.765 3.225 2.991
H -0.796 -2.697 -1.188
H -2.400 -0.092 1.195
H -3.625 0.701 0.213
C 2.030 0.273 4.077
H 0.677 -1.123 3.129
H -1.735 -1.734 -2.375
H -0.457 0.692 -2.711
O 0.028 0.559 1.047
H -4.319 -1.601 0.656
C 1.140 -0.152 3.103
O 0.327 -1.690 0.857
C -0.790 -0.451 -0.909
C -0.856 -1.762 -1.734
C 0.408 -1.319 -2.496
C 0.145 0.121 -2.006
N 1.095 2.447 -1.035
O -1.939 0.328 -0.781
S 1.616 1.042 -1.654
H 1.522 -0.977 -4.538
H 1.416 3.239 -1.571
C -3.525 -1.430 -0.071
C 2.300 2.249 3.031
H -3.963 -1.445 -1.067
H 2.279 -0.373 4.907
N 1.463 1.953 2.034